Tautomeric equilibria (computed, isolated molecules, 298.15 K, ±0.02 eV)

tautomer A	tautomer B	ΔH (A to B) (eV)	ΔG (A to B) (eV)	B at equilibrium (%)
CC(=O)Oc1ccc2cc(C(=O)O)oc2c1	C=C(O)Oc1ccc2cc(C(=O)O)oc2c1	1.061	1.083	<1
CCCOC(=O)CC(=O)O	CCCOC(O)=CC(=O)O	0.350	0.389	<1
CCCOC(=O)CC(=O)O	CCCOC(=O)C=C(O)O	0.333	0.371	<1
CCC1CCC(=O)N1	CCC1CC=C(O)N1	1.166	1.167	<1
CCC1CCC(=O)N1	CCC1CCC(O)=N1	0.492	0.496	<1
CC(=O)OCNS(=O)(=O)C[N+](=O)[O-]	C=C(O)OCNS(=O)(=O)C[N+](=O)[O-]	1.079	1.137	<1
CC(=O)OCNS(=O)(=O)C[N+](=O)[O-]	CC(=O)OCNS(=O)(=O)C=[N+]([O-])O	0.443	0.462	<1
CC(=O)OCNS(=O)(=O)C[N+](=O)[O-]	C=C(O)OCNS(=O)(=O)C=[N+]([O-])O	1.688	1.717	<1
O=C(COC(F)(F)F)OCCl	OC(=COC(F)(F)F)OCCl	0.965	0.955	<1
O=Cc1nc([N+](=O)[O-])c[nH]1	O=CC1N=CC([N+](=O)[O-])=N1	1.235	1.204	<1
O=Cc1nc([N+](=O)[O-])c[nH]1	O=[N+]([O-])C1=NC(=CO)N=C1	0.723	0.728	<1
O=Cc1nc([N+](=O)[O-])c[nH]1	O=Cc1ncc([N+](=O)[O-])[nH]1	0.050	0.054	11
O=Cc1nc([N+](=O)[O-])c[nH]1	O=CC1=NC(=[N+]([O-])O)C=N1	0.966	0.972	<1
CC(=O)Nc1cocc1N	C=C(O)Nc1cocc1N	1.102	1.131	<1
CC(=O)Nc1cocc1N	CC(O)=Nc1cocc1N	0.426	0.495	<1